Bond dissociation enthalpies (calculated, isolated molecules, 298.15 K, some bonds left out, ±2 kJ/mol)

CSC1CC1C=CCCO:

bond: radicals formed; bond dissociation enthalpy (kJ/mol)
C-S: methyl radical ([CH3]) + OCCC=CC1CC1[S]; 298
C-C: [CH2]C=CC1CC1SC + [CH2]O; 307
C-S: C[S] + OCCC=CC1[CH]C1; 348
C-H: CSC1CC1C=C[CH]CO + hydrogen atom ([H]); 370
C-H: [CH2]SC1CC1C=CCCO + hydrogen atom ([H]); 397
C-H: CSC1CC1C=CC[CH]O + hydrogen atom ([H]); 397
C-H: CSC1C[C]1C=CCCO + hydrogen atom ([H]); 404
C-O: [CH2]CC=CC1CC1SC + hydroxyl radical ([OH]); 405
C-H: CS[C]1CC1C=CCCO + hydrogen atom ([H]); 419
C-C: [CH]=CC1CC1SC + [CH2]CO; 434
C-H: CSC1CC1[C]=CCCO + hydrogen atom ([H]); 447
O-H: CSC1CC1C=CCC[O] + hydrogen atom ([H]); 452
C-H: CSC1CC1C=[C]CCO + hydrogen atom ([H]); 452
C-H: CSC1[CH]C1C=CCCO + hydrogen atom ([H]); 455
C-C: CSC1[CH]C1 + [CH]=CCCO; 470

CSC=CC1CC1:

C-S: methyl radical ([CH3]) + [S]C=CC1CC1; 271
C-S: C[S] + [CH]=CC1CC1; 352
C-H: CSC=C[C]1CC1 + hydrogen atom ([H]); 382
C-H: [CH2]SC=CC1CC1 + hydrogen atom ([H]); 386
C-H: CS[C]=CC1CC1 + hydrogen atom ([H]); 429
C-H: CSC=[C]C1CC1 + hydrogen atom ([H]); 444
C-H: CSC=CC1[CH]C1 + hydrogen atom ([H]); 450
C-C: [CH]=CSC + [CH]1CC1; 461

CSC=CC1CC1B(O)O:

C-S: methyl radical ([CH3]) + OB(O)C1CC1C=C[S]; 269
C-S: C[S] + [CH]=CC1CC1B(O)O; 364
C-H: CSC=C[C]1CC1B(O)O + hydrogen atom ([H]); 387
C-H: [CH2]SC=CC1CC1B(O)O + hydrogen atom ([H]); 392
C-H: CS[C]=CC1CC1B(O)O + hydrogen atom ([H]); 431
C-H: CSC=CC1C[C]1B(O)O + hydrogen atom ([H]); 432
C-H: CSC=CC1[CH]C1B(O)O + hydrogen atom ([H]); 452
C-H: CSC=[C]C1CC1B(O)O + hydrogen atom ([H]); 456
C-C: [CH]=CSC + OB(O)C1[CH]C1; 466
O-H: CSC=CC1CC1B([O])O + hydrogen atom ([H]); 477
C-B: CSC=CC1[CH]C1 + O[B]O; 479
B-O: CSC=CC1CC1[B]O + hydroxyl radical ([OH]); 621

CSC=CC1CC1Oc1ccccc1:

C-S: methyl radical ([CH3]) + [S]C=CC1CC1Oc1ccccc1; 275
C-O: CSC=CC1[CH]C1 + phenoxy radical ([O]c1ccccc1); 323
C-S: C[S] + [CH]=CC1CC1Oc1ccccc1; 363
C-H: [CH2]SC=CC1CC1Oc1ccccc1 + hydrogen atom ([H]); 394
C-H: CSC=C[C]1CC1Oc1ccccc1 + hydrogen atom ([H]); 395
C-H: CSC=CC1C[C]1Oc1ccccc1 + hydrogen atom ([H]); 430
C-H: CS[C]=CC1CC1Oc1ccccc1 + hydrogen atom ([H]); 436
C-H: CSC=[C]C1CC1Oc1ccccc1 + hydrogen atom ([H]); 453
C-H: CSC=CC1[CH]C1Oc1ccccc1 + hydrogen atom ([H]); 454
C-H: CSC=CC1CC1Oc1c[c]ccc1 + hydrogen atom ([H]); 471
C-C: [CH]=CSC + [CH]1CC1Oc1ccccc1; 473
C-H: CSC=CC1CC1Oc1cc[c]cc1 + hydrogen atom ([H]); 475
C-H: CSC=CC1CC1Oc1[c]cccc1 + hydrogen atom ([H]); 479